Vibrations, calculated (gas phase, harmonic)

**OC[C@H](CCOc1nn[nH]n1)NCO[C@@H]1N[C@H]2CCO[C@H]2CS1, C12H22N6O4S**

Vibrational wavenumbers, cm⁻¹: 15, 22, 32, 39, 43, 66, 77, 89, 108, 113, 118, 149, 170, 188, 218, 248, 262, 284, 290, 302, 320, 347, 349, 376, 394, 424, 436, 488, 508, 574, 591, 593, 600, 631, 636, 683, 714, 728, 756, 768, 772, 788, 794, 802, 818, 844, 881, 904, 954, 958, 968, 984, 991, 1022, 1022, 1035, 1040, 1068, 1070, 1090, 1094, 1100, 1109, 1122, 1130, 1160, 1169, 1179, 1182, 1184, 1193, 1217, 1234, 1238, 1250, 1261, 1264, 1274, 1292, 1304, 1320, 1329, 1339, 1341, 1356, 1357, 1375, 1381, 1384, 1395, 1397, 1401, 1419, 1426, 1432, 1441, 1467, 1491, 1495, 1501, 1505, 1511, 1514, 1517, 1525, 1531, 1600, 2912, 2989, 2993, 3000, 3032, 3045, 3052, 3056, 3062, 3078, 3085, 3107, 3109, 3112, 3118, 3125, 3140, 3186, 3506, 3525, 3662, 3837
Zero-point energy: 235.9 kcal/mol
Entropy at 298.15 K (vibrations below 60 cm^-1 counted as 60): 653.8 J/(mol K)
Rotational constants (GHz): 0.246, 0.188, 0.141

**OC[C@H](CS[C@H]1CCCCCN1B(O)O)[C@H]1CCCNC1, C14H29BN2O3S**

Vibrational wavenumbers, cm⁻¹: 22, 25, 32, 50, 73, 83, 94, 103, 117, 154, 164, 177, 201, 206, 223, 226, 238, 268, 279, 289, 310, 325, 342, 358, 378, 417, 420, 435, 438, 452, 482, 488, 502, 525, 546, 557, 657, 685, 700, 736, 763, 783, 795, 803, 835, 856, 866, 868, 875, 911, 923, 935, 942, 956, 975, 995, 1001, 1024, 1031, 1050, 1060, 1061, 1063, 1077, 1099, 1108, 1116, 1124, 1142, 1156, 1177, 1183, 1185, 1195, 1214, 1223, 1229, 1248, 1260, 1268, 1291, 1299, 1304, 1311, 1320, 1327, 1338, 1347, 1357, 1366, 1375, 1379, 1385, 1386, 1388, 1395, 1398, 1404, 1411, 1420, 1430, 1453, 1476, 1484, 1486, 1488, 1488, 1493, 1498, 1498, 1502, 1509, 1513, 1533, 1538, 2922, 2924, 3012, 3014, 3018, 3020, 3023, 3027, 3029, 3042, 3046, 3061, 3062, 3063, 3068, 3069, 3071, 3072, 3079, 3081, 3081, 3102, 3106, 3113, 3136, 3531, 3863, 3900, 3909
Zero-point energy: 279.0 kcal/mol
Entropy at 298.15 K (vibrations below 60 cm^-1 counted as 60): 649.8 J/(mol K)
Rotational constants (GHz): 0.461, 0.167, 0.152

**OC[C@H](CS[C@@H]1CCCCCN1B(O)O)[C@H]1CCCNC1, C14H29BN2O3S**

Vibrational wavenumbers, cm⁻¹: 19, 27, 41, 53, 62, 77, 101, 108, 124, 143, 169, 192, 214, 232, 234, 245, 263, 273, 281, 290, 323, 341, 351, 372, 396, 406, 436, 454, 460, 476, 501, 503, 516, 520, 566, 634, 660, 677, 683, 730, 766, 773, 800, 802, 852, 860, 865, 877, 892, 904, 918, 931, 938, 964, 993, 1000, 1006, 1014, 1036, 1055, 1070, 1072, 1076, 1089, 1104, 1113, 1121, 1134, 1149, 1159, 1161, 1180, 1190, 1210, 1213, 1230, 1245, 1250, 1257, 1278, 1290, 1297, 1308, 1314, 1316, 1334, 1337, 1351, 1355, 1360, 1376, 1379, 1383, 1390, 1395, 1399, 1401, 1406, 1414, 1418, 1427, 1454, 1476, 1479, 1482, 1484, 1489, 1489, 1490, 1493, 1500, 1504, 1507, 1522, 1526, 2989, 2999, 3006, 3008, 3011, 3012, 3018, 3021, 3023, 3030, 3032, 3032, 3045, 3054, 3061, 3066, 3069, 3074, 3080, 3081, 3085, 3089, 3100, 3138, 3141, 3504, 3671, 3853, 3880
Zero-point energy: 279.4 kcal/mol
Entropy at 298.15 K (vibrations below 60 cm^-1 counted as 60): 643.7 J/(mol K)
Rotational constants (GHz): 0.447, 0.162, 0.145

**OC[C@H](CS[C@@H]1CCCCCN1B(O)O)[C@@H]1CCCNC1, C14H29BN2O3S**

Vibrational wavenumbers, cm⁻¹: 15, 23, 30, 41, 66, 81, 91, 99, 122, 133, 156, 180, 191, 205, 228, 234, 244, 272, 287, 302, 314, 327, 346, 359, 374, 406, 425, 434, 440, 452, 455, 469, 487, 544, 556, 557, 612, 657, 700, 702, 760, 777, 795, 811, 852, 862, 868, 870, 890, 911, 930, 933, 942, 955, 977, 987, 995, 1001, 1009, 1024, 1052, 1060, 1066, 1090, 1099, 1108, 1120, 1136, 1142, 1154, 1163, 1182, 1185, 1206, 1223, 1228, 1231, 1253, 1260, 1262, 1286, 1291, 1305, 1309, 1314, 1328, 1331, 1344, 1354, 1366, 1378, 1383, 1383, 1385, 1385, 1388, 1394, 1396, 1404, 1413, 1420, 1459, 1477, 1480, 1484, 1485, 1488, 1488, 1493, 1498, 1500, 1502, 1508, 1536, 1538, 2988, 3000, 3006, 3011, 3012, 3015, 3021, 3023, 3026, 3028, 3030, 3045, 3059, 3064, 3067, 3067, 3074, 3080, 3083, 3084, 3087, 3095, 3106, 3120, 3122, 3502, 3851, 3903, 3911
Zero-point energy: 278.7 kcal/mol
Entropy at 298.15 K (vibrations below 60 cm^-1 counted as 60): 653.9 J/(mol K)
Rotational constants (GHz): 0.533, 0.133, 0.125

**OC[C@H](Cc1nnon1)OC(F)(F)F, C5H6F3N3O3**

Vibrational wavenumbers, cm⁻¹: 31, 41, 44, 82, 100, 146, 194, 218, 271, 331, 366, 376, 449, 460, 495, 562, 622, 635, 659, 684, 692, 699, 806, 845, 895, 947, 959, 1037, 1046, 1071, 1102, 1108, 1131, 1186, 1199, 1249, 1276, 1320, 1327, 1357, 1372, 1398, 1412, 1434, 1462, 1486, 1516, 1591, 3055, 3089, 3097, 3122, 3151, 3804
Zero-point energy: 84.4 kcal/mol
Entropy at 298.15 K (vibrations below 60 cm^-1 counted as 60): 471.9 J/(mol K)
Rotational constants (GHz): 1.102, 0.446, 0.360